# Computed enthalpies of isomers (isolated molecules, 298.15 K)

## C2H3BrN2O3 (±0.008 eV)

isomer: enthalpy above the lowest of these (eV)
O=[N+]([O-])C/C(Br)=N/O: 0.000
O=[N+]([O-])C/C(Br)=N\O: 0.159

## C8H8ClNO3 (±0.01 eV)

O/N=C\COc1c(O)cccc1Cl: 0.053
O/N=C/COc1c(O)cccc1Cl: 0.000

## C8H10 (±0.008 eV)

CC#C/C=C\C1CC1: 0.000
CC#C/C=C/C1CC1: 0.081

## C12H18N6O2S (±0.013 eV)

N[C@H]1SC[C@H](NC(=O)c2cc(NO)nnn2)[C@H]2CCC[C@H]21: 0.183
N[C@H]1SC[C@H](NC(=O)c2cc(NO)nnn2)[C@@H]2CCC[C@H]21: 0.000
N[C@H]1SC[C@H](NC(=O)c2cc(NO)nnn2)[C@H]2CCC[C@@H]21: 0.032
N[C@H]1SC[C@H](NC(=O)c2cc(NO)nnn2)[C@@H]2CCC[C@@H]21: 0.173

## C17H27NO3S2 (±0.04 eV)

O=C(O[C@]12OCCCC[C@H]1NCS2)[C@H]1CC[C@H]2CCCC[C@@H]2S1: 0.000
CO[C@]12CCC[C@H]1CN(C(=O)O[C@H]1CCCC[C@@H]3S[C@H]13)CCS2: 0.232

## C11H21N4O2PS (±0.013 eV)

CP(C)CN[C@H]1C[C@H]1/C=N\[C@@H]1[C@H](N)[C@H]([N+](=O)[O-])[C@@H]1S: 0.346
CP(C)CN[C@H]1C[C@H]1/C=N/[C@H]1[C@@H](N)[C@H]([N+](=O)[O-])[C@H]1S: 0.015
CP(C)CN[C@H]1C[C@H]1/C=N\[C@H]1[C@@H](N)[C@H]([N+](=O)[O-])[C@H]1S: 0.189
CP(C)CN[C@H]1C[C@H]1/C=N/[C@@H]1[C@H](N)[C@@H]([N+](=O)[O-])[C@@H]1S: 0.000